# Reaction thermochemistry (computed, gas phase, 298.15 K, ±2 kJ/mol)

reaction	type	reaction enthalpy (kJ/mol)
C#CC=CCO + ClCl ⇌ C#CC=CC(O)Cl + Cl	chlorination of a saturated carbon	-137
C#CC=CCO + Br ⇌ C#CCC(Br)CO	addition of hydrogen bromide to the C=C bond	-71
C#CC=CCO + [H][H] ⇌ C#CCCCO	hydrogenation of the C=C bond	-117
C#CC=CCO + Cl ⇌ C#CCC(Cl)CO	addition of hydrogen chloride to the C=C bond	-63
C#CC=CCO + C ⇌ C#CC + C=CCO	exchange of groups with methane	23
C#CC=CCO + Cl ⇌ C#CC(Cl)CCO	addition of hydrogen chloride to the C=C bond	-46
C#CC=CCO + O ⇌ C#CC(O)CCO	addition of water to the C=C bond	-31
C#CC=CCO + [H][H] ⇌ C=CC=CCO	hydrogenation of the C#C bond to C=C	-178
CC(N)C(=O)NCCN + C ⇌ CC + NCCNC(=O)CN	exchange of groups with methane	24
CC(N)C(=O)NCCN + ClCl ⇌ NCCNC(=O)C(N)CCl + Cl	chlorination of a saturated carbon	-122
CC(N)C(=O)NCCN + O ⇌ CC(N)C(=O)O + NCCN	hydrolysis of the C(=O)-N bond	36
CC(N)C(=O)NCCN + C ⇌ CCNC(=O)C(C)N + CN	exchange of groups with methane	22
CC(N)C(=O)NCCN + ClCl ⇌ CC(N)C(=O)NC(Cl)CN + Cl	chlorination of a saturated carbon	-128